**Proton affinities of CCC1NCCCO1 (calculated, gas phase, 298.15 K, machine-learned potential, ±0.5 kcal/mol)**

ion formed,atom,proton affinity (kcal/mol)
CCC1[NH2+]CCCO1,N,224.9